Geometry (calculated, gas phase, Å, at the energy minimum)

**OCCC/C(Br)=N/O, C4H8BrNO2**

16
OCCC/C(Br)=N/O C4H8BrNO2
O 1.235 -0.762 -1.534
C 1.131 -1.172 -0.181
C 1.272 -0.011 0.793
C 0.301 1.130 0.475
C -1.106 0.647 0.343
Br -2.016 0.190 1.936
N -1.615 0.492 -0.811
O -2.901 -0.026 -0.806
H 0.399 -0.355 -1.778
H 0.182 -1.689 -0.011
H 1.930 -1.892 -0.014
H 1.105 -0.377 1.807
H 2.286 0.386 0.746
H 0.574 1.590 -0.474
H 0.346 1.895 1.249
H -3.122 -0.044 -1.741

Rotational constants (GHz): 2.055, 0.898, 0.715

**OCCC/C(Cc1ccccc1)=N/O, C11H15NO2**

29
OCCC/C(Cc1ccccc1)=N/O C11H15NO2
O -3.963 -0.919 0.683
C -2.915 -1.766 1.114
C -1.896 -2.043 0.016
C -1.372 -0.753 -0.627
C -0.884 0.231 0.395
C 0.476 0.033 1.005
C 1.557 0.466 0.043
C 1.670 1.809 -0.321
C 2.651 2.216 -1.215
C 3.530 1.285 -1.762
C 3.422 -0.053 -1.409
C 2.438 -0.459 -0.511
N -1.696 1.175 0.688
O -1.179 2.047 1.668
H -3.599 -0.029 0.619
H -3.380 -2.698 1.433
H -2.414 -1.335 1.987
H -2.355 -2.653 -0.763
H -1.074 -2.625 0.441
H -0.556 -0.983 -1.314
H -2.170 -0.289 -1.203
H 0.547 0.590 1.936
H 0.598 -1.028 1.229
H 0.982 2.530 0.103
H 2.730 3.259 -1.487
H 4.293 1.603 -2.458
H 4.100 -0.783 -1.829
H 2.358 -1.503 -0.235
H -1.899 2.673 1.776

Rotational constants (GHz): 1.386, 0.368, 0.316

**OCCC/C(Cc1ccccc1)=N\O, C11H15NO2**

29
OCCC/C(Cc1ccccc1)=N\O C11H15NO2
O -1.133 -1.779 1.902
C -1.658 -2.162 0.638
C -1.269 -1.195 -0.464
C -1.826 0.211 -0.217
C -1.132 1.251 -1.043
C -0.056 2.091 -0.408
C 1.047 1.219 0.142
C 1.104 0.894 1.495
C 2.073 0.016 1.976
C 3.000 -0.542 1.103
C 2.959 -0.213 -0.249
C 1.987 0.659 -0.724
N -1.350 1.469 -2.285
O -2.357 0.614 -2.781
H -0.189 -1.632 1.795
H -1.329 -3.172 0.378
H -2.740 -2.187 0.766
H -0.177 -1.158 -0.521
H -1.623 -1.566 -1.426
H -2.892 0.221 -0.444
H -1.698 0.458 0.837
H -0.497 2.673 0.403
H 0.333 2.781 -1.155
H 0.380 1.320 2.178
H 2.104 -0.226 3.029
H 3.754 -1.223 1.473
H 3.681 -0.638 -0.932
H 1.944 0.901 -1.778
H -2.441 0.914 -3.688

Rotational constants (GHz): 0.873, 0.550, 0.407

**O/N=C(\CB(O)O)[C@@H]1CO1, C4H8BNO4**

18
O/N=C(\CB(O)O)[C@@H]1CO1 C4H8BNO4
O 0.618 -1.465 -2.012
N 1.224 -0.441 -1.275
C 0.348 0.295 -0.701
C -1.130 0.108 -0.761
B -1.689 -0.828 0.401
O -1.132 -0.920 1.633
O -2.815 -1.543 0.130
C 0.896 1.378 0.156
C 2.101 1.176 0.948
O 0.808 1.115 1.576
H 1.374 -1.915 -2.394
H -1.425 -0.309 -1.721
H -1.615 1.083 -0.653
H -0.369 -0.340 1.764
H -3.100 -2.044 0.897
H 0.599 2.388 -0.100
H 2.691 2.033 1.241
H 2.615 0.229 0.870

Rotational constants (GHz): 1.717, 1.090, 0.767